Reaction enthalpies from bond strengths, calculated (isolated molecules, 298.15 K, bond dissociation enthalpies in kcal/mol, from a machine-learned potential, ±0.6 kcal/mol):

CC(=O)CCc1cccc(N(C)C)c1 + F -> CC(=O)CF + Cc1cccc(N(C)C)c1: ΔH 15.0 kcal/mol
  broken: C-C in CC(=O)CCc1cccc(N(C)C)c1 73.1, F-H in F 136.3
  formed: C-F in CC(=O)CF 104.7, C-H in Cc1cccc(N(C)C)c1 89.7